**Calculated conformers of C/C(=C\C(C)C)CC(=O)O (isolated molecules, atoms numbered as in the SMILES, hydrogens last, machine-learned potential, ±0.1 kcal/mol)**

conformer: shape | energy above the lowest (kcal/mol)
1: C2-C3-C4-C5 122°; C1-C2-C7-C8 -67°; C2-C7-C8-O9 -6°; C7-C8-O10-H24 179° | 0.00
2: C2-C3-C4-C5 -122°; C1-C2-C7-C8 71°; C2-C7-C8-O9 -83°; C7-C8-O10-H24 -177° | 0.31
3: C2-C3-C4-C5 -123°; C1-C2-C7-C8 -172°; C2-C7-C8-O9 -92°; C7-C8-O10-H24 -179° | 1.31
4: C2-C3-C4-C5 126°; C1-C2-C7-C8 -72°; C2-C7-C8-O9 143°; C7-C8-O10-H24 5° | 2.43